# Proton affinities, computed (isolated molecules, 298.15 K, machine-learned potential, ±0.5 kcal/mol)

## C=CCC=C=CCC(C)=O

ion formed: atom | proton affinity (kcal/mol)
- C=CCC=C=CCC(C)=[OH+]: O | 209.6

## CC(C)CN=CCF

- CC(C)C[NH+]=CCF: N | 222.7

## C#Cc1cccnc1C1CC1

- C#Cc1ccc[nH+]c1C1CC1: N | 225.0

## CC(=O)N(C)CCC(=O)O

- CC(=[OH+])N(C)CCC(=O)O: O | 220.8

## CN(C)CC=O

- C[NH+](C)CC=O: N | 225.1

## C#CC1CCCC(c2ccccc2)O1

- C#CC1CCCC(c2ccccc2)[OH+]1: O | 204.3